Relaxed molecules: calculated positions (bohr); atoms in no particular order

{"atoms": ["C", "H", "H", "H", "H", "C", "C", "H", "F", "O", "C", "H", "C", "O", "H", "H", "H", "C", "C"],
 "positions": [[-3.63, 1.619, -5.03], [-2.441, 2.945, -6.055], [-0.639, -0.907, -3.98], [4.788, -1.994, 6.612], [0.293, -3.007, -0.044], [3.722, -0.895, 5.25], [0.552, 0.865, 0.942], [4.963, 0.467, 4.329], [-4.617, -0.094, -6.754], [-1.338, 4.201, -1.235], [1.032, -1.601, 1.247], [2.244, 0.164, 6.217], [-2.14, 0.175, -3.069], [2.893, -4.934, 3.44], [-3.362, -1.19, -2.123], [1.291, 2.269, 2.235], [-5.194, 2.647, -4.181], [-1.003, 1.93, -1.132], [2.584, -2.662, 3.334]]}

Bonds of each atom but hydrogen, with their lengths:
C1: H2 2.055, F9 2.623, C13 2.855, H17 2.055
C6: H4 2.049, H8 2.060, H12 2.059, C19 2.844
C7: C11 2.531, H16 2.047, C18 2.802
F9: C1 2.623
O10: C18 2.298
C11: H5 2.047, C7 2.531, C19 2.809
C13: C1 2.855, H3 2.062, H15 2.062, C18 2.850
O14: C19 2.295
C18: C7 2.802, O10 2.298, C13 2.850
C19: C6 2.844, C11 2.809, O14 2.295

Double bonds: C7=C11, O10=C18, O14=C19

SMILES: CC(=O)/C=C/C(=O)CCF

Atoms in the order of the SMILES: C6, C19, O14, C11, C7, C18, O10, C13, C1, F9


{"atoms": ["O", "C", "C", "O", "C", "H", "C", "H", "C", "H", "H", "H", "H", "O", "H", "H", "C", "H", "H", "C", "H", "H", "C", "O"],
 "positions": [[-2.801, -0.358, -5.446], [4.023, 2.331, 7.079], [-1.367, -2.271, -1.614], [-1.529, 3.738, -2.536], [0.747, 3.263, 1.15], [1.09, -4.7, -5.644], [-0.999, 2.358, -0.466], [-2.446, 2.665, -3.711], [-0.928, -4.404, -5.937], [-2.479, -0.541, 1.848], [5.201, 3.755, 7.96], [0.661, -2.444, -1.26], [-4.401, 0.297, -0.76], [3.082, 3.467, 4.819], [5.123, 0.654, 6.634], [-2.192, -4.04, -0.939], [1.549, 1.964, 3.442], [-1.891, -6.1, -5.275], [2.474, 1.8, 8.319], [-1.793, -2.16, -4.431], [-1.314, -4.111, -7.929], [1.637, 5.051, 0.732], [-2.464, -0.047, -0.141], [1.022, -0.168, 4.107]]}

Bonds of each atom but hydrogen, with their lengths:
O1: C20 2.301
C2: H11 2.047, O14 2.699, H15 2.054, H19 2.054
C3: H12 2.066, H16 2.065, C20 2.851, C23 2.884
O4: C7 2.544, H8 1.837
C5: C7 2.545, C17 2.754, H22 2.041
C7: O4 2.544, C5 2.545, C23 2.835
C9: H6 2.061, H18 2.060, C20 2.838, H21 2.050
O14: C2 2.699, C17 2.551
C17: C5 2.754, O14 2.551, O24 2.295
C20: O1 2.301, C3 2.851, C9 2.838
C23: C3 2.884, C7 2.835, H10 2.049, H13 2.062
O24: C17 2.295

Double bonds: O1=C20, C5=C7, C17=O24

SMILES: COC(=O)/C=C(/O)CCC(C)=O

Atoms in the order of the SMILES: C2, O14, C17, O24, C5, C7, O4, C23, C3, C20, C9, O1